**Bonds broken and formed (computed, isolated molecules, 298.15 K, bond dissociation enthalpies in kcal/mol, ±0.6 kcal/mol)**

CC(=O)OCC(=O)OCCc1ccccc1 + [H][H] (hydrogen) -> CC(=O)OCC(=O)O + CCc1ccccc1 (ethylbenzene)
Broken: O-C in CC(=O)OCC(=O)OCCc1ccccc1 93.2, H-H in [H][H] (hydrogen) 104.1
Formed: O-H in CC(=O)OCC(=O)O 111.3, C-H in CCc1ccccc1 (ethylbenzene) 101.8
ΔH = 197.3 - 213.1 = -15.8 kcal/mol

CC(=O)OCC(=O)OCF + F (hydrogen fluoride) -> CC(=O)OCC(=O)F + OCF
Broken: C-O in CC(=O)OCC(=O)OCF 94.7, F-H in F (hydrogen fluoride) 136.3
Formed: C-F in CC(=O)OCC(=O)F 120.7, O-H in OCF 104.2
ΔH = 231.0 - 224.9 = 6.1 kcal/mol

CC(=O)OCC(=O)OCN(C)C + O (water) -> CN(C)COO + CC(=O)OCC=O
Broken: O-C in CC(=O)OCC(=O)OCN(C)C 100.9, O-H in O (water) 118.6
Formed: O-O in CN(C)COO 44.6, C-H in CC(=O)OCC=O 89.6
ΔH = 219.5 - 134.2 = 85.3 kcal/mol